Bonds broken and formed (computed, isolated molecules, 298.15 K, bond dissociation enthalpies in kJ/mol, from a machine-learned potential, ±2 kJ/mol)

C=CCN(C)C(=O)CS(C)(=O)=O + bromine (BrBr) → CN(CBr)C(=O)CS(C)(=O)=O + C=CBr: ΔH -17.7 kJ/mol
  broken: C-C in C=CCN(C)C(=O)CS(C)(=O)=O 395.9, Br-Br in bromine (BrBr) 192.5
  formed: C-Br in CN(CBr)C(=O)CS(C)(=O)=O 272.2, C-Br in C=CBr 333.9